Computed reaction enthalpies from bond strengths (isolated molecules, 298.15 K, bond dissociation enthalpies in kJ/mol, from a machine-learned potential, ±2 kJ/mol)

CCOCC1CCCN1CC + ClCl (chlorine) → CCOCC1CCCN1C(C)Cl + Cl (hydrogen chloride)
Broken: C-H in CCOCC1CCCN1CC 382, Cl-Cl in ClCl (chlorine) 242
Formed: C-Cl in CCOCC1CCCN1C(C)Cl 356, H-Cl in Cl (hydrogen chloride) 431
ΔH = 624 - 787 = -163 kJ/mol